Calculated positions (Å), relaxed positions (Å), forces (kJ/mol/Å, ±0.9) and work on the way back, half of force times distance (kJ/mol), distorted molecules. Atoms in the order of the SMILES, hydrogens last

**CC(C)(C)[C@H](O)/C=C\C(=O)c1ccccc1**

atom x y z x0 y0 z0 Fx Fy Fz work
C1 -0.348 -1.209 3.796 -0.366 -1.239 3.733 -143.3 -43.6 -89.0 4.7
C2 -1.294 -0.906 2.475 -1.265 -0.908 2.542 156.4 -93.6 402.0 15.8
C3 -2.501 -0.222 3.072 -2.529 -0.216 3.048 -283.2 -123.5 -121.0 5.0
C4 -1.600 -2.247 1.790 -1.626 -2.202 1.816 -374.6 220.9 89.1 11.0
C5 -0.423 -0.010 1.665 -0.479 -0.003 1.586 -270.0 29.6 -373.0 22.4
O6 -0.132 1.168 2.242 -0.149 1.198 2.268 -257.0 -64.5 501.9 7.7
C7 -1.207 0.345 0.340 -1.228 0.324 0.317 -184.3 -68.9 73.1 1.8
C8 -0.695 0.761 -0.807 -0.670 0.770 -0.820 176.1 122.3 -40.6 3.0
C9 0.731 1.123 -0.938 0.777 1.039 -0.975 378.0 -136.4 92.7 12.7
O10 1.519 1.313 0.049 1.473 1.353 -0.019 -230.0 13.5 -211.2 12.7
C11 1.419 0.949 -2.324 1.376 0.945 -2.336 -151.3 -1.0 -61.8 3.6
C12 2.738 1.521 -2.574 2.644 1.493 -2.541 -387.3 -268.2 -125.5 19.9
C13 3.253 1.345 -3.858 3.240 1.421 -3.791 165.3 193.9 170.8 12.0
C14 2.564 0.784 -4.901 2.580 0.791 -4.844 73.8 6.3 67.9 2.5
C15 1.336 0.272 -4.636 1.323 0.233 -4.642 -262.3 -166.2 22.4 4.9
C16 0.657 0.249 -3.375 0.719 0.314 -3.393 688.5 379.9 -17.7 33.8
H17 -0.901 -1.901 4.460 -0.888 -1.906 4.421 21.7 38.3 -22.9 0.5
H18 0.496 -1.749 3.408 0.546 -1.738 3.403 69.5 -10.8 12.9 1.6
H19 -0.044 -0.313 4.368 -0.087 -0.335 4.268 -22.9 -38.9 -59.5 3.9
H20 -2.246 0.660 3.605 -2.281 0.720 3.544 21.3 90.1 10.0 2.0
H21 -3.137 -0.855 3.822 -3.040 -0.863 3.763 137.5 64.3 -140.7 10.6
H22 -3.212 -0.013 2.186 -3.232 -0.002 2.243 66.9 15.4 152.5 3.8
H23 -2.116 -2.918 2.523 -2.130 -2.885 2.500 33.9 51.0 -78.1 1.5
H24 -0.732 -2.643 1.492 -0.731 -2.704 1.441 311.2 -176.5 -116.1 8.5
H25 -2.246 -2.057 0.878 -2.294 -2.027 0.972 52.5 -44.5 104.2 3.0
H26 0.444 -0.461 1.282 0.442 -0.533 1.315 135.0 -121.6 -0.6 4.2
H27 0.389 1.619 1.687 0.514 1.622 1.707 313.4 247.9 -307.1 16.9
H28 -2.328 0.254 0.335 -2.305 0.205 0.326 116.0 -14.0 18.5 1.6
H29 -1.205 0.985 -1.719 -1.302 0.966 -1.676 -91.2 -6.2 -3.2 4.4
H30 3.149 1.922 -1.712 3.142 1.971 -1.710 128.4 96.5 98.5 2.0
H31 4.225 1.823 -3.994 4.219 1.853 -3.948 -8.2 -38.9 -35.5 -1.4
H32 3.070 0.693 -5.842 3.045 0.736 -5.818 -25.9 -2.2 -38.9 -0.2
H33 0.844 -0.221 -5.458 0.813 -0.265 -5.455 -27.2 -7.7 -16.4 0.6
H34 -0.271 -0.089 -3.252 -0.254 -0.131 -3.241 -326.5 -142.8 42.1 0.5

Sum of the work: 237.8 kJ/mol. Energy above the relaxed shape: 241.4 kJ/mol

**C=CCOC(=O)/C=C\C1CCC1**

atom x y z x0 y0 z0 Fx Fy Fz work
C1 2.466 3.227 3.172 2.452 3.261 3.185 214.8 273.2 100.2 3.8
C2 1.586 2.526 2.566 1.521 2.540 2.564 -216.1 -202.2 -180.9 5.8
C3 1.112 1.192 3.015 1.094 1.193 3.045 -56.3 -37.1 192.4 3.4
O4 1.371 0.136 2.076 1.417 0.165 2.088 218.3 99.7 257.9 8.0
C5 0.560 0.068 1.115 0.548 0.039 1.063 -336.7 -182.4 -396.8 15.0
O6 -0.480 0.730 0.998 -0.433 0.734 0.943 161.1 -64.7 0.7 3.6
C7 1.018 -1.103 0.176 0.996 -1.046 0.167 -382.6 250.2 -75.1 11.7
C8 0.297 -1.505 -0.927 0.332 -1.484 -0.912 77.3 184.0 265.7 5.3
C9 -1.027 -0.981 -1.431 -0.968 -1.027 -1.459 386.2 -497.3 -302.3 27.1
C10 -2.003 -2.153 -1.862 -2.009 -2.116 -1.824 -37.2 -125.9 339.9 4.2
C11 -2.411 -1.345 -2.972 -2.379 -1.283 -3.069 104.2 195.6 -451.8 29.6
C12 -0.985 -0.583 -2.949 -1.001 -0.599 -2.951 -55.5 -156.8 -18.6 1.7
H13 2.756 4.233 2.814 2.734 4.242 2.832 -18.9 -74.5 24.5 0.1
H14 2.920 2.891 4.074 2.953 2.886 4.068 35.2 -19.0 51.2 0.5
H15 1.113 2.863 1.665 1.023 2.917 1.680 -13.1 25.5 -33.8 1.0
H16 1.613 0.852 3.939 1.635 0.914 3.946 1.3 30.5 -47.6 0.8
H17 0.025 1.215 3.260 0.022 1.167 3.231 67.9 -3.1 -48.0 0.7
H18 1.916 -1.500 0.480 1.939 -1.498 0.437 180.5 -103.2 26.5 1.4
H19 0.835 -2.245 -1.434 0.800 -2.291 -1.470 11.2 -123.0 -122.1 4.8
H20 -1.355 -0.270 -0.823 -1.413 -0.258 -0.836 -187.7 267.4 225.4 5.6
H21 -1.536 -3.141 -2.187 -1.512 -3.045 -2.106 -20.0 142.4 68.6 9.4
H22 -2.798 -2.334 -1.080 -2.783 -2.332 -1.092 78.0 -27.5 -82.4 1.1
H23 -3.127 -0.583 -2.807 -3.185 -0.586 -2.850 -102.3 34.9 49.5 1.9
H24 -2.597 -1.806 -3.964 -2.607 -1.815 -3.990 -25.5 4.3 64.2 -0.7
H25 -0.270 -1.226 -3.601 -0.246 -1.138 -3.524 -79.3 129.5 133.6 9.9
H26 -0.908 0.491 -3.116 -0.924 0.463 -3.166 -4.9 -20.5 -41.0 1.4

Sum of the work: 156.9 kJ/mol. Energy above the relaxed shape: 154.2 kJ/mol